# Conformers (calculated, isolated molecules, atoms numbered as in the SMILES, hydrogens last, ±0.4 kJ/mol)

## CO[C@H]1[C@@H](CO)C[C@@H]1CN[C@H]1CNCC[C@@H]1/C=N\c1ccccc1

conformer,shape,ΔE (kJ/mol)
1,C1-O2-C3-C4 -174°; C3-C4-C5-O6 -72°; C4-C5-O6-H32 59°; C7-C8-C9-N10 -52°; C8-C9-N10-C11 -156°; N10 on C11 axial; C17 on C16 axial; hydrogen bond O6-H···O2 2.04 Å,0.00
2,C1-O2-C3-C4 -176°; C3-C4-C5-O6 50°; C4-C5-O6-H32 -66°; C7-C8-C9-N10 -48°; C8-C9-N10-C11 -157°; N10 on C11 axial; C17 on C16 axial; hydrogen bond O6-H···O2 2.07 Å,1.55
3,C1-O2-C3-C4 83°; C3-C4-C5-O6 172°; C4-C5-O6-H32 -56°; C7-C8-C9-N10 -49°; C8-C9-N10-C11 -158°; N10 on C11 axial; C17 on C16 axial,15.23
4,C1-O2-C3-C4 93°; C3-C4-C5-O6 -77°; C4-C5-O6-H32 -62°; C7-C8-C9-N10 -173°; C8-C9-N10-C11 -172°; N10 on C11 axial; C17 on C16 axial,22.46
5,C1-O2-C3-C4 -174°; C3-C4-C5-O6 170°; C4-C5-O6-H32 170°; C7-C8-C9-N10 65°; C8-C9-N10-C11 57°; N10 on C11 axial; C17 on C16 axial,26.77

## CS[C@](C)(NN)c1cc(N)nc(S)n1

conformer,shape,ΔE (kJ/mol)
1,C1-S2-C3-C4 74°; S2-C3-N5-N6 -48°; C3-N5-N6-H22 -88°; S2-C3-C7-C8 149°; C8-C9-N10-H25 -168°,0.00
2,C1-S2-C3-C4 58°; S2-C3-N5-N6 -178°; C3-N5-N6-H22 -155°; S2-C3-C7-C8 -73°; C8-C9-N10-H25 167°,0.49
3,C1-S2-C3-C4 -176°; S2-C3-N5-N6 -178°; C3-N5-N6-H22 90°; S2-C3-C7-C8 -79°; C8-C9-N10-H25 19°,3.72
4,C1-S2-C3-C4 -179°; S2-C3-N5-N6 72°; C3-N5-N6-H22 -75°; S2-C3-C7-C8 -26°; C8-C9-N10-H25 18°,4.27
5,C1-S2-C3-C4 -172°; S2-C3-N5-N6 -178°; C3-N5-N6-H22 89°; S2-C3-C7-C8 -80°; C8-C9-N10-H25 168°,4.99

## C#CC/C=N/OC(=O)CC(=O)O

conformer,shape,ΔE (kJ/mol)
1,C2-C3-C4-N5 -125°; C4-N5-O6-C7 179°; N5-O6-C7-O8 -3°; O6-C7-C9-C10 158°; C7-C9-C10-O11 -162°; hydrogen bond O12-H···O8 1.77 Å,0.00
2,C2-C3-C4-N5 -126°; C4-N5-O6-C7 -179°; N5-O6-C7-O8 1°; O6-C7-C9-C10 -160°; C7-C9-C10-O11 163°; hydrogen bond O12-H···O8 1.77 Å,0.16
3,C2-C3-C4-N5 -125°; C4-N5-O6-C7 -178°; N5-O6-C7-O8 0°; O6-C7-C9-C10 179°; C7-C9-C10-O11 -179°; hydrogen bond O12-H···O8 1.75 Å,0.43
4,C2-C3-C4-N5 123°; C4-N5-O6-C7 175°; N5-O6-C7-O8 179°; O6-C7-C9-C10 -65°; C7-C9-C10-O11 -22°,0.82
5,C2-C3-C4-N5 123°; C4-N5-O6-C7 177°; N5-O6-C7-O8 179°; O6-C7-C9-C10 180°; C7-C9-C10-O11 -180°; hydrogen bond O12-H···O8 1.74 Å,1.54